## Effects of one substituent (calculated, isolated molecules, 298.15 K, ±2 kJ/mol)

### Bond dissociation enthalpy

substituent: molecule | product | bond dissociation enthalpy (kJ/mol)
ethyl: CCCCCCCC | [CH2]CC + [CH2]CCCC | 368.8
cyclopropyl: CCCCCCC1CC1 | [CH2]CC + [CH2]CCC1CC1 | 369.1
isopropyl: CCCCCCC(C)C | [CH2]CC + [CH2]CCC(C)C | 369.2
formyl: CCCCCCC=O | [CH2]CC + [CH2]CCC=O | 369.3
methoxy: CCCCCCOC | [CH2]CC + [CH2]CCOC | 369.7
amino: CCCCCCN | [CH2]CC + [CH2]CCN | 370.1
carboxy: CCCCCCC(=O)O | [CH2]CC + [CH2]CCC(=O)O | 370.2
dimethylamino: CCCCCCN(C)C | [CH2]CC + [CH2]CCN(C)C | 370.8
benzyl: CCCCCCCc1ccccc1 | [CH2]CC + [CH2]CCCc1ccccc1 | 370.9
methyl: CCCCCCC | [CH2]CC + [CH2]CCC | 371.1
ethynyl: C#CCCCCCC | C#CCC[CH2] + [CH2]CC | 371.1
carbamoyl: CCCCCCC(N)=O | [CH2]CC + [CH2]CCC(N)=O | 371.1
methylthio: CCCCCCSC | [CH2]CC + [CH2]CCSC | 371.2
H: CCCCCC | [CH2]CC + [CH2]CC | 371.2
hydroxymethyl: CCCCCCCO | [CH2]CC + [CH2]CCCO | 371.4
mercapto: CCCCCCS | [CH2]CC + [CH2]CCS | 371.5
hydroxy: CCCCCCO | [CH2]CC + [CH2]CCO | 371.6
tert-butyl: CCCCCCC(C)(C)C | [CH2]CC + [CH2]CCC(C)(C)C | 371.9
aminomethyl: CCCCCCCN | [CH2]CC + [CH2]CCCN | 371.9
vinyl: C=CCCCCCC | [CH2]CCC=C + [CH2]CC | 372.0
acetyl: CCCCCCC(C)=O | [CH2]CC + [CH2]CCC(C)=O | 372.1
phenyl: CCCCCCc1ccccc1 | [CH2]CC + [CH2]CCc1ccccc1 | 372.2
fluoro: CCCCCCF | [CH2]CC + [CH2]CCF | 372.6
acetamido: CCCCCCNC(C)=O | [CH2]CC + [CH2]CCNC(C)=O | 372.8
methoxycarbonyl: CCCCCCC(=O)OC | [CH2]CC + [CH2]CCC(=O)OC | 372.9
bromo: CCCCCCBr | [CH2]CC + [CH2]CCBr | 373.1
acetoxy: CCCCCCOC(C)=O | [CH2]CC + [CH2]CCOC(C)=O | 373.2
chloro: CCCCCCCl | [CH2]CC + [CH2]CCCl | 373.3
trifluoromethyl: CCCCCCC(F)(F)F | [CH2]CC + [CH2]CCC(F)(F)F | 373.6
methylsulfonyl: CCCCCCS(C)(=O)=O | [CH2]CC + [CH2]CCS(C)(=O)=O | 374.0
cyano: CCCCCCC#N | [CH2]CC + [CH2]CCC#N | 374.1
nitro: CCCCCC[N+](=O)[O-] | [CH2]CC + [CH2]CC[N+](=O)[O-] | 375.0

### Proton affinity

substituent: molecule | product | proton affinity (kJ/mol)
nitro: NC(=O)c1cccnc1[N+](=O)[O-] | NC(=O)c1ccc[nH+]c1[N+](=O)[O-] | 858.9
cyano: N#Cc1ncccc1C(N)=O | N#Cc1[nH+]cccc1C(N)=O | 859.6
fluoro: NC(=O)c1cccnc1F | NC(=O)c1ccc[nH+]c1F | 867.2
nitrooxy: NC(=O)c1cccnc1O[N+](=O)[O-] | NC(=O)c1ccc[nH+]c1O[N+](=O)[O-] | 884.5
hydroperoxy: NC(=O)c1cccnc1OO | NC(=O)c1ccc[nH+]c1OO | 885.5
chloro: NC(=O)c1cccnc1Cl | NC(=O)c1ccc[nH+]c1Cl | 889.4
methylsulfonyloxy: CS(=O)(=O)Oc1ncccc1C(N)=O | CS(=O)(=O)Oc1[nH+]cccc1C(N)=O | 893.6
azido: [N-]=[N+]=Nc1ncccc1C(N)=O | [N-]=[N+]=Nc1[nH+]cccc1C(N)=O | 894.1
bromo: NC(=O)c1cccnc1Br | NC(=O)c1ccc[nH+]c1Br | 896.0
formyl: NC(=O)c1cccnc1C=O | NC(=O)c1ccc[nH+]c1C=O | 909.8
acetyl: CC(=O)c1ncccc1C(N)=O | CC(=O)c1[nH+]cccc1C(N)=O | 919.2
H: NC(=O)c1cccnc1 | NC(=O)c1ccc[nH+]c1 | 919.4
methylperoxy: COOc1ncccc1C(N)=O | COOc1[nH+]cccc1C(N)=O | 920.3
dimethoxyphosphoryloxy: COP(=O)(OC)Oc1ncccc1C(N)=O | COP(=O)(OC)Oc1[nH+]cccc1C(N)=O | 935.6
hydroxy: NC(=O)c1cccnc1O | NC(=O)c1ccc[nH+]c1O | 941.0
phenyl: NC(=O)c1cccnc1-c1ccccc1 | NC(=O)c1ccc[nH+]c1-c1ccccc1 | 944.1
oxiranyl: NC(=O)c1cccnc1C1CO1 | NC(=O)c1ccc[nH+]c1C1CO1 | 944.6
dimethylamino: CN(C)c1ncccc1C(N)=O | CN(C)c1[nH+]cccc1C(N)=O | 954.1
tert-butyl: CC(C)(C)c1ncccc1C(N)=O | CC(C)(C)c1[nH+]cccc1C(N)=O | 955.3

substituent: molecule | product | proton affinity (kJ/mol)
chloro: N=C(CCl)c1ccccc1 | [NH2+]=C(CCl)c1ccccc1 | 939.7
H: CC(=N)c1ccccc1 | CC(=[NH2+])c1ccccc1 | 957.9
dihydroxyboryl: N=C(CB(O)O)c1ccccc1 | [NH2+]=C(CB(O)O)c1ccccc1 | 965.2
methylthio: CSCC(=N)c1ccccc1 | CSCC(=[NH2+])c1ccccc1 | 965.5
ethyl: CCCC(=N)c1ccccc1 | CCCC(=[NH2+])c1ccccc1 | 969.3
propynyl: CC#CCC(=N)c1ccccc1 | CC#CCC(=[NH2+])c1ccccc1 | 970.6